# Conformers (calculated, gas phase, atoms numbered as in the SMILES, hydrogens last, ±0.1 kcal/mol)

## C=CC/N=C/C=C/C(C)=O

conformer: shape, relative energy (kcal/mol)
- 1: C1-C2-C3-N4 -126°; C2-C3-N4-C5 121°; N4-C5-C6-C7 -179°; C6-C7-C8-C9 0°, 0.00
- 2: C1-C2-C3-N4 -5°; C2-C3-N4-C5 119°; N4-C5-C6-C7 180°; C6-C7-C8-C9 0°, 0.11
- 3: C1-C2-C3-N4 122°; C2-C3-N4-C5 117°; N4-C5-C6-C7 -180°; C6-C7-C8-C9 0°, 0.64
- 4: C1-C2-C3-N4 -4°; C2-C3-N4-C5 119°; N4-C5-C6-C7 179°; C6-C7-C8-C9 180°, 1.09

## C=CC/N=C\C=C/C(C)=O

- 1: C1-C2-C3-N4 8°; C2-C3-N4-C5 -88°; N4-C5-C6-C7 -174°; C6-C7-C8-C9 -166°, 0.00
- 2: C1-C2-C3-N4 129°; C2-C3-N4-C5 -93°; N4-C5-C6-C7 -169°; C6-C7-C8-C9 -164°, 0.40
- 3: C1-C2-C3-N4 -1°; C2-C3-N4-C5 179°; N4-C5-C6-C7 179°; C6-C7-C8-C9 164°, 0.68
- 4: C1-C2-C3-N4 -129°; C2-C3-N4-C5 164°; N4-C5-C6-C7 176°; C6-C7-C8-C9 175°, 0.88

## C=CC/N=C\C=C\C(C)=O

- 1: C1-C2-C3-N4 -9°; C2-C3-N4-C5 85°; N4-C5-C6-C7 178°; C6-C7-C8-C9 -1°, 0.00
- 2: C1-C2-C3-N4 -126°; C2-C3-N4-C5 92°; N4-C5-C6-C7 180°; C6-C7-C8-C9 -180°, 0.61
- 3: C1-C2-C3-N4 0°; C2-C3-N4-C5 -180°; N4-C5-C6-C7 180°; C6-C7-C8-C9 0°, 0.69
- 4: C1-C2-C3-N4 120°; C2-C3-N4-C5 85°; N4-C5-C6-C7 180°; C6-C7-C8-C9 -1°, 0.96